**Vibrations, computed (isolated molecules, harmonic)**

C(=C\c1cccc([C@@H]2CO2)c1)/Oc1ccccc1, C16H14O2

Harmonic vibrations (cm^-1): 16, 34, 47, 63, 84, 101, 152, 174, 214, 245, 268, 314, 345, 394, 420, 431, 466, 490, 511, 570, 586, 621, 627, 651, 704, 710, 755, 769, 802, 836, 838, 859, 865, 890, 910, 916, 924, 953, 962, 981, 992, 1000, 1015, 1017, 1025, 1044, 1098, 1102, 1110, 1146, 1154, 1171, 1174, 1186, 1188, 1195, 1245, 1273, 1282, 1311, 1322, 1332, 1338, 1350, 1355, 1431, 1470, 1492, 1520, 1529, 1534, 1635, 1640, 1647, 1655, 1712, 3107, 3137, 3165, 3175, 3176, 3182, 3185, 3186, 3192, 3202, 3204, 3206, 3209, 3214
Zero-point energy: 674.3 kJ/mol
Entropy at 298.15 K (vibrations below 60 cm^-1 counted as 60): 524.7 J/(mol K)
Rotational constants (GHz): 1.127, 0.141, 0.135

C(=C/c1ccccc1)/Oc1ccccc1, C14H12O

Harmonic vibrations (cm^-1): 22, 33, 45, 100, 150, 204, 247, 272, 403, 411, 421, 431, 490, 507, 551, 591, 621, 627, 703, 705, 728, 752, 767, 796, 805, 840, 858, 894, 912, 934, 946, 982, 990, 1000, 1006, 1016, 1017, 1043, 1052, 1081, 1100, 1107, 1171, 1173, 1188, 1206, 1220, 1263, 1290, 1324, 1334, 1354, 1364, 1439, 1483, 1492, 1530, 1532, 1622, 1640, 1648, 1650, 1708, 3169, 3173, 3183, 3185, 3190, 3193, 3193, 3204, 3206, 3209, 3214, 3239
Zero-point energy: 575.1 kJ/mol
Entropy at 298.15 K (vibrations below 60 cm^-1 counted as 60): 459.3 J/(mol K)
Rotational constants (GHz): 1.911, 0.253, 0.233

C(=C\c1ccccc1)/Oc1ccccc1, C14H12O

Harmonic vibrations (cm^-1): 23, 36, 52, 90, 139, 212, 247, 263, 312, 410, 419, 422, 477, 511, 515, 591, 621, 628, 640, 704, 705, 763, 771, 815, 838, 850, 858, 890, 911, 927, 955, 982, 986, 1000, 1003, 1017, 1018, 1044, 1050, 1098, 1100, 1147, 1171, 1173, 1188, 1201, 1228, 1274, 1308, 1323, 1335, 1349, 1356, 1362, 1482, 1492, 1530, 1534, 1624, 1640, 1648, 1652, 1713, 3168, 3174, 3178, 3180, 3186, 3190, 3194, 3197, 3205, 3209, 3210, 3216
Zero-point energy: 573.8 kJ/mol
Entropy at 298.15 K (vibrations below 60 cm^-1 counted as 60): 463.7 J/(mol K)
Rotational constants (GHz): 2.135, 0.217, 0.209

C(=C\c1ccco1)/c1cccc(C2CCC2)c1, C16H16O

Harmonic vibrations (cm^-1): 20, 39, 52, 62, 101, 110, 130, 190, 213, 252, 306, 326, 336, 357, 463, 474, 543, 595, 602, 604, 650, 681, 707, 728, 745, 782, 792, 802, 811, 860, 861, 877, 899, 906, 914, 918, 939, 946, 955, 966, 984, 992, 1014, 1031, 1036, 1042, 1100, 1105, 1139, 1186, 1190, 1196, 1206, 1225, 1239, 1254, 1257, 1261, 1274, 1286, 1300, 1306, 1318, 1337, 1351, 1393, 1427, 1463, 1484, 1492, 1515, 1530, 1534, 1605, 1631, 1651, 1692, 3054, 3061, 3064, 3069, 3115, 3121, 3134, 3157, 3164, 3173, 3181, 3188, 3201, 3258, 3269, 3292
Zero-point energy: 724.1 kJ/mol
Entropy at 298.15 K (vibrations below 60 cm^-1 counted as 60): 513.7 J/(mol K)
Rotational constants (GHz): 0.991, 0.185, 0.160